Reaction thermochemistry (calculated, gas phase, 298.15 K, machine-learned potential, ±4 kJ/mol)

| reaction | type | heat of reaction (kJ/mol) | Gibbs energy of reaction (kJ/mol) |
| --- | --- | --- | --- |
| CC(=O)OC(NC(=O)c1ccccc1)S(C)(=O)=O + ClCl (chlorine) = CC(=O)OC(NC(=O)c1cccc(Cl)c1)S(C)(=O)=O + Cl (hydrogen chloride) | chlorination of the aromatic ring | -119.9 | -116.7 |
| CC(=O)OC(NC(=O)c1ccccc1)S(C)(=O)=O + ClCl (chlorine) = CS(=O)(=O)C(NC(=O)c1ccccc1)OC(=O)CCl + Cl (hydrogen chloride) | chlorination of a saturated carbon | -92.2 | -88.2 |
| CC(=O)OC(NC(=O)c1ccccc1)S(C)(=O)=O + O (water) = CC(=O)OC(N)S(C)(=O)=O + O=C(O)c1ccccc1 (benzoic acid) | hydrolysis of the C(=O)-N bond | 3.3 | -7.6 |
| CC(=O)OC(NC(=O)c1ccccc1)S(C)(=O)=O + O (water) = CC(=O)O (acetic acid) + CS(=O)(=O)C(O)NC(=O)c1ccccc1 | hydrolysis of the C(=O)-O bond | -4.2 | -12.4 |
| CC(=O)OC(O)NC(=O)c1ccccc1 = CC(=O)OC(=O)NC(=O)c1ccccc1 + [H][H] (hydrogen) | loss of hydrogen from the alcohol | 58.2 | 21.2 |
| CC(=O)OC(O)NC(=O)c1ccccc1 + O (water) = CC(=O)OC(N)O + O=C(O)c1ccccc1 (benzoic acid) | hydrolysis of the C(=O)-N bond | 5.7 | -1.7 |
| CC(=O)OC(O)NC(=O)c1ccccc1 + O[N+](=O)[O-] (nitric acid) = CC(=O)OC(O)NC(=O)c1ccc([N+](=O)[O-])cc1 + O (water) | nitration of the aromatic ring with nitric acid | -124.0 | -115.3 |
| CC(=O)OC(O)NC(=O)c1ccccc1 + O[N+](=O)[O-] (nitric acid) = CC(=O)OC(O)NC(=O)c1ccccc1[N+](=O)[O-] + O (water) | nitration of the aromatic ring with nitric acid | -102.7 | -93.6 |